Computed positions (Å), relaxed molecules. Atoms in no particular order

| atom | x (Å) | y (Å) | z (Å) |
| --- | --- | --- | --- |
| H1 | -1.370 | -1.785 | 2.588 |
| C2 | -2.464 | -0.734 | -0.174 |
| H3 | 1.211 | -1.482 | 2.453 |
| H4 | 2.520 | 2.832 | -1.550 |
| H5 | 0.230 | 1.488 | 1.863 |
| C6 | 1.979 | 2.322 | -0.774 |
| C7 | 0.523 | -1.390 | 1.625 |
| C8 | -0.257 | -1.365 | -0.624 |
| C9 | -2.106 | -0.320 | -1.536 |
| O10 | 1.930 | 0.965 | -0.876 |
| C11 | -0.810 | -0.610 | -1.792 |
| H12 | -3.403 | -0.516 | 0.309 |
| C13 | 1.213 | 0.514 | 0.193 |
| H14 | -0.105 | -2.407 | -0.929 |
| C15 | 0.814 | 1.558 | 0.963 |
| C16 | -1.377 | -1.315 | 0.377 |
| H17 | 1.883 | -1.461 | -0.079 |
| C18 | 0.971 | -0.954 | 0.239 |
| C19 | -0.812 | -1.558 | 1.692 |
| C20 | 1.315 | 2.742 | 0.328 |
| H21 | -2.787 | 0.160 | -2.223 |
| H22 | -0.292 | -0.447 | -2.724 |
| H23 | 1.198 | 3.760 | 0.651 |

Bonds of each atom but hydrogen, with their lengths:
C2: C9 1.468, H12 1.078, C16 1.350
C6: H4 1.075, O10 1.362, C20 1.353
C7: H3 1.080, C18 1.520, C19 1.347
C8: C11 1.497, H14 1.096, C16 1.503, C18 1.556
C9: C2 1.468, C11 1.352, H21 1.080
O10: C6 1.362, C13 1.364
C11: C8 1.497, C9 1.352, H22 1.079
C13: O10 1.364, C15 1.357, C18 1.489
C15: H5 1.075, C13 1.357, C20 1.434
C16: C2 1.350, C8 1.503, C19 1.452
C18: C7 1.520, C8 1.556, C13 1.489, H17 1.091
C19: H1 1.080, C7 1.347, C16 1.452
C20: C6 1.353, C15 1.434, H23 1.074

Double bonds: C2=C16, C7=C19, C9=C11
Aromatic bonds: C6:O10, C6:C20, O10:C13, C13:C15, C15:C20

SMILES: C1=C[C@@H]2C(=C1)C=C[C@@H]2c1ccco1

Atoms in the order of the SMILES: C9, C11, C8, C16, C2, C19, C7, C18, C13, C15, C20, C6, O10

---

| atom | x (Å) | y (Å) | z (Å) |
| --- | --- | --- | --- |
| H1 | -0.329 | 2.223 | -0.223 |
| H2 | 0.128 | 0.232 | -1.545 |
| H3 | -1.790 | -1.362 | 0.267 |
| Cl4 | -1.890 | 1.400 | 1.301 |
| C5 | 0.739 | 0.909 | 1.109 |
| H6 | 0.832 | -2.024 | -1.177 |
| C7 | -0.911 | -1.183 | -0.340 |
| H8 | -0.227 | -3.169 | -0.184 |
| C9 | -0.464 | 1.242 | 0.228 |
| C10 | -0.723 | 0.208 | -0.862 |
| H11 | -1.604 | 0.527 | -1.421 |
| H12 | 0.873 | 1.679 | 1.866 |
| C13 | 1.957 | 0.806 | 0.306 |
| H14 | 0.570 | -0.042 | 1.614 |
| N15 | 2.897 | 0.728 | -0.362 |
| C16 | -0.057 | -2.177 | -0.578 |

Bonds of each atom but hydrogen, with their lengths:
Cl4: C9 1.792
C5: C9 1.528, H12 1.088, C13 1.463, H14 1.090
C7: H3 1.083, C10 1.498, C16 1.332
C9: H1 1.088, Cl4 1.792, C5 1.528, C10 1.525
C10: H2 1.091, C7 1.498, C9 1.525, H11 1.091
C13: C5 1.463, N15 1.156
N15: C13 1.156
C16: H6 1.083, C7 1.332, H8 1.081

Double bond: C7=C16
Triple bond: C13#N15

SMILES: C=CC[C@@H](Cl)CC#N

Atoms in the order of the SMILES: C16, C7, C10, C9, Cl4, C5, C13, N15